Isomers (computed, gas phase, 298.15 K, machine-learned potential, ±0.2 kcal/mol)

C11H19NOSi:

{"isomer": "CC(=O)N[C@@H]1C=C[C@H]([Si](C)(C)C)C=C1", "delta_h_relative_to_the_lowest_isomer_listed_kcal_per_mol": 0.0}
{"isomer": "CC(=O)N[C@@H]1C=C[C@@H]([Si](C)(C)C)C=C1", "delta_h_relative_to_the_lowest_isomer_listed_kcal_per_mol": 0.2}

C8H12O3:

{"isomer": "CO[C@H]1C[C@H](C2CC2)C(=O)O1", "delta_h_relative_to_the_lowest_isomer_listed_kcal_per_mol": 0.0}
{"isomer": "CO[C@H]1C[C@@H](C2CC2)C(=O)O1", "delta_h_relative_to_the_lowest_isomer_listed_kcal_per_mol": 1.2}

C6H9NO:

{"isomer": "CC(=O)CCCC#N", "delta_h_relative_to_the_lowest_isomer_listed_kcal_per_mol": 0.0}
{"isomer": "CCc1ccc(O)[nH]1", "delta_h_relative_to_the_lowest_isomer_listed_kcal_per_mol": 4.3}
{"isomer": "CC(C)(C#N)CC=O", "delta_h_relative_to_the_lowest_isomer_listed_kcal_per_mol": 7.5}
{"isomer": "C=CCC1=NCCO1", "delta_h_relative_to_the_lowest_isomer_listed_kcal_per_mol": 21.6}
{"isomer": "CC#CC/C(O)=N/C", "delta_h_relative_to_the_lowest_isomer_listed_kcal_per_mol": 40.0}
{"isomer": "C/C=C/C=N/[C@H]1CO1", "delta_h_relative_to_the_lowest_isomer_listed_kcal_per_mol": 46.8}
{"isomer": "C#CC[C@H](C=O)CN", "delta_h_relative_to_the_lowest_isomer_listed_kcal_per_mol": 46.9}
{"isomer": "NCC=C=C[C@H]1CO1", "delta_h_relative_to_the_lowest_isomer_listed_kcal_per_mol": 68.4}